Calculated conformers (isolated molecules, atoms numbered as in the SMILES, hydrogens last, ±0.004 eV)

**O=C(O)[C@H](NCCl)c1ccco1**

| conformer | shape | ΔE (eV) |
| --- | --- | --- |
| 1 | O1-C2-O3-H13 0°; O1-C2-C4-N5 -14°; C2-C4-N5-C6 164°; C4-N5-C6-Cl7 -61°; C2-C4-C8-C9 -127° | 0.000 |
| 2 | O1-C2-O3-H13 -180°; O1-C2-C4-N5 -163°; C2-C4-N5-C6 86°; C4-N5-C6-Cl7 64°; C2-C4-C8-C9 -15°; hydrogen bond O3-H···N5 1.98 Å | 0.090 |
| 3 | O1-C2-O3-H13 0°; O1-C2-C4-N5 22°; C2-C4-N5-C6 98°; C4-N5-C6-Cl7 -58°; C2-C4-C8-C9 -118° | 0.090 |
| 4 | O1-C2-O3-H13 179°; O1-C2-C4-N5 -152°; C2-C4-N5-C6 -169°; C4-N5-C6-Cl7 -62°; C2-C4-C8-C9 -119°; hydrogen bond O3-H···N5 2.06 Å | 0.117 |
| 5 | O1-C2-O3-H13 1°; O1-C2-C4-N5 12°; C2-C4-N5-C6 66°; C4-N5-C6-Cl7 77°; C2-C4-C8-C9 -121° | 0.199 |

**O=C(O)[C@H](NCO)B(O)O**

| conformer | shape | ΔE (eV) |
| --- | --- | --- |
| 1 | O1-C2-O3-H11 -1°; O1-C2-C4-N5 12°; C2-C4-N5-C6 83°; C4-N5-C6-O7 -48°; N5-C6-O7-H16 -55°; hydrogen bond O9-H···N5 2.16 Å | 0.000 |
| 2 | O1-C2-O3-H11 2°; O1-C2-C4-N5 23°; C2-C4-N5-C6 79°; C4-N5-C6-O7 -48°; N5-C6-O7-H16 -56°; hydrogen bond O9-H···N5 2.14 Å | 0.010 |
| 3 | O1-C2-O3-H11 0°; O1-C2-C4-N5 -177°; C2-C4-N5-C6 76°; C4-N5-C6-O7 72°; N5-C6-O7-H16 58°; hydrogen bond O9-H···N5 2.22 Å; hydrogen bond O10-H···O1 2.07 Å | 0.080 |

**O=C(O)[C@H](NCO)C1CC1**

| conformer | shape | ΔE (eV) |
| --- | --- | --- |
| 1 | O1-C2-O3-H11 1°; O1-C2-C4-N5 15°; C2-C4-N5-C6 80°; C4-N5-C6-O7 77°; N5-C6-O7-H16 51° | 0.000 |
| 2 | O1-C2-O3-H11 177°; O1-C2-C4-N5 -159°; C2-C4-N5-C6 86°; C4-N5-C6-O7 63°; N5-C6-O7-H16 -168°; hydrogen bond O3-H···N5 1.97 Å | 0.002 |
| 3 | O1-C2-O3-H11 1°; O1-C2-C4-N5 21°; C2-C4-N5-C6 51°; C4-N5-C6-O7 -94°; N5-C6-O7-H16 52°; hydrogen bond O7-H···O1 1.93 Å | 0.011 |
| 4 | O1-C2-O3-H11 -1°; O1-C2-C4-N5 -142°; C2-C4-N5-C6 64°; C4-N5-C6-O7 78°; N5-C6-O7-H16 50° | 0.063 |
| 5 | O1-C2-O3-H11 0°; O1-C2-C4-N5 0°; C2-C4-N5-C6 -71°; C4-N5-C6-O7 -89°; N5-C6-O7-H16 -40° | 0.099 |

**O=C(O)[C@H](NCO)c1ccc(F)cc1**

| conformer | shape | ΔE (eV) |
| --- | --- | --- |
| 1 | O1-C2-O3-H15 0°; O1-C2-C4-N5 29°; C2-C4-N5-C6 75°; C4-N5-C6-O7 -49°; N5-C6-O7-H20 -57° | 0.000 |
| 2 | O1-C2-O3-H15 1°; O1-C2-C4-N5 28°; C2-C4-N5-C6 82°; C4-N5-C6-O7 -67°; N5-C6-O7-H20 -43° | 0.084 |
| 3 | O1-C2-O3-H15 178°; O1-C2-C4-N5 -167°; C2-C4-N5-C6 98°; C4-N5-C6-O7 59°; N5-C6-O7-H20 76°; hydrogen bond O3-H···N5 1.91 Å | 0.085 |
| 4 | O1-C2-O3-H15 2°; O1-C2-C4-N5 28°; C2-C4-N5-C6 62°; C4-N5-C6-O7 167°; N5-C6-O7-H20 -49° | 0.102 |
| 5 | O1-C2-O3-H15 0°; O1-C2-C4-N5 -136°; C2-C4-N5-C6 174°; C4-N5-C6-O7 -72°; N5-C6-O7-H20 -53° | 0.115 |

**O=C(O)[C@H](NCc1ccccc1)c1ccncc1**

| conformer | shape | ΔE (eV) |
| --- | --- | --- |
| 1 | O1-C2-O3-H19 2°; O1-C2-C4-N5 30°; C2-C4-N5-C6 -170°; C4-N5-C6-C7 -65°; N5-C6-C7-C8 132° | 0.000 |
| 2 | O1-C2-O3-H19 0°; O1-C2-C4-N5 -12°; C2-C4-N5-C6 161°; C4-N5-C6-C7 -55°; N5-C6-C7-C8 -73° | 0.007 |
| 3 | O1-C2-O3-H19 177°; O1-C2-C4-N5 -157°; C2-C4-N5-C6 80°; C4-N5-C6-C7 176°; N5-C6-C7-C8 76°; hydrogen bond O3-H···N5 1.95 Å | 0.049 |
| 4 | O1-C2-O3-H19 -177°; O1-C2-C4-N5 160°; C2-C4-N5-C6 159°; C4-N5-C6-C7 -68°; N5-C6-C7-C8 -55°; hydrogen bond O3-H···N5 1.93 Å | 0.052 |
| 5 | O1-C2-O3-H19 -1°; O1-C2-C4-N5 -140°; C2-C4-N5-C6 63°; C4-N5-C6-C7 69°; N5-C6-C7-C8 -122° | 0.059 |

**O=C(O)[C@H](NCl)C(F)(F)F**

| conformer | shape | ΔE (eV) |
| --- | --- | --- |
| 1 | O1-C2-O3-H11 2°; O1-C2-C4-N5 30°; C2-C4-N5-Cl6 70°; C2-C4-C7-F8 -171° | 0.000 |
| 2 | O1-C2-O3-H11 0°; O1-C2-C4-N5 -140°; C2-C4-N5-Cl6 63°; C2-C4-C7-F8 74° | 0.053 |
| 3 | O1-C2-O3-H11 2°; O1-C2-C4-N5 -11°; C2-C4-N5-Cl6 138°; C2-C4-C7-F8 -72°; hydrogen bond N5-H···O1 2.12 Å | 0.059 |
| 4 | O1-C2-O3-H11 1°; O1-C2-C4-N5 -126°; C2-C4-N5-Cl6 171°; C2-C4-C7-F8 -157° | 0.116 |
| 5 | O1-C2-O3-H11 2°; O1-C2-C4-N5 27°; C2-C4-N5-Cl6 70°; C2-C4-C7-F8 -65° | 0.155 |